## Bond lengths and angles, calculated (isolated molecules, atoms numbered as in the SMILES, hydrogens last)

### C=C(C)COC(=N)CCN

bond	length (Å)
C1=C2	1.334
C2-C3	1.498
C2-C4	1.495
C4-O5	1.436
O5-C6	1.347
C6=N7	1.271
C6-C8	1.502
C8-C9	1.526
C9-N10	1.461

angle	value (degrees)
C1-C2-C3	123.2
C1-C2-C4	120.5
C3-C2-C4	116.3
C2-C4-O5	107.7
C4-O5-C6	115.6
O5-C6-N7	121.1
O5-C6-C8	110.8
N7-C6-C8	128.0
C6-C8-C9	110.5
C8-C9-N10	109.9

### C=C(C)COC(=N)CCc1ccccc1

bond	length (Å)
C1=C2	1.334
C2-C3	1.498
C2-C4	1.496
C4-O5	1.435
O5-C6	1.348
C6=N7	1.269
C6-C8	1.503
C8-C9	1.536
C9-C10	1.504
C10:C11	1.394
C11:C12	1.391
C12:C13	1.390
C13:C14	1.391
C14:C15	1.390
C15:C10	1.395

angle	value (degrees)
C1-C2-C3	123.0
C1-C2-C4	120.4
C3-C2-C4	116.6
C2-C4-O5	107.8
C4-O5-C6	115.4
O5-C6-N7	120.9
O5-C6-C8	110.5
N7-C6-C8	128.5
C6-C8-C9	112.1
C8-C9-C10	111.9
C9-C10-C11	120.6
C9-C10-C15	120.7
C11-C10-C15	118.6
C10-C11-C12	120.8

### C=C(C)COC(=N)COc1ccccc1

bond	length (Å)
C1=C2	1.334
C2-C3	1.498
C2-C4	1.495
C4-O5	1.439
O5-C6	1.343
C6=N7	1.264
C6-C8	1.512
C8-O9	1.407
O9-C10	1.371
C10:C11	1.391
C11:C12	1.394
C12:C13	1.387
C13:C14	1.393
C14:C15	1.386
C15:C10	1.394

angle	value (degrees)
C1-C2-C3	123.2
C1-C2-C4	120.2
C3-C2-C4	116.6
C2-C4-O5	107.9
C4-O5-C6	115.1
O5-C6-N7	122.8
O5-C6-C8	109.6
N7-C6-C8	127.6
C6-C8-O9	112.4
C8-O9-C10	117.3
O9-C10-C11	124.4
O9-C10-C15	115.3
C11-C10-C15	120.3
C10-C11-C12	119.2

### C=C(C)COC(=N)Cc1ccc(F)cc1

bond	length (Å)
C1=C2	1.334
C2-C3	1.498
C2-C4	1.495
C4-O5	1.437
O5-C6	1.345
C6=N7	1.267
C6-C8	1.512
C8-C9	1.500
C9:C10	1.395
C10:C11	1.390
C11:C12	1.383
C12-F13	1.343
C12:C14	1.383
C14:C15	1.390
C15:C9	1.394

angle	value (degrees)
C1-C2-C3	123.1
C1-C2-C4	120.4
C3-C2-C4	116.5
C2-C4-O5	107.5
C4-O5-C6	115.5
O5-C6-N7	121.6
O5-C6-C8	109.5
N7-C6-C8	128.9
C6-C8-C9	113.7
C8-C9-C10	120.7
C8-C9-C15	120.7
C10-C9-C15	118.6
C9-C10-C11	121.1
C10-C11-C12	118.4

### C=CCC(=N)OCCC(=O)O

bond	length (Å)
C1=C2	1.332
C2-C3	1.495
C3-C4	1.509
C4=N5	1.267
C4-O6	1.347
O6-C7	1.430
C7-C8	1.507
C8-C9	1.505
C9=O10	1.201
C9-O11	1.349

angle	value (degrees)
C1-C2-C3	124.1
C2-C3-C4	112.9
C3-C4-N5	128.5
C3-C4-O6	110.2
N5-C4-O6	121.3
C4-O6-C7	115.5
O6-C7-C8	106.4
C7-C8-C9	112.1
C8-C9-O10	125.7
C8-C9-O11	111.6
O10-C9-O11	122.7

### C=CCC(=N)OCCCl

bond	length (Å)
C1=C2	1.332
C2-C3	1.495
C3-C4	1.508
C4=N5	1.268
C4-O6	1.348
O6-C7	1.425
C7-C8	1.509
C8-Cl9	1.785

angle	value (degrees)
C1-C2-C3	123.9
C2-C3-C4	113.0
C3-C4-N5	128.3
C3-C4-O6	109.9
N5-C4-O6	121.7
C4-O6-C7	116.5
O6-C7-C8	112.6
C7-C8-Cl9	111.4